# Conformers of NC(=O)c1ccc(F)s1 (computed, isolated molecules, atoms numbered as in the SMILES, hydrogens last, ±0.4 kJ/mol)

conformer: shape | ΔE (kJ/mol)
1: H10-N1-C2-O3 -162°; N1-C2-C4-C5 6° | 0.00
2: H10-N1-C2-O3 176°; N1-C2-C4-C5 -179° | 2.51